# Conformers (calculated, isolated molecules, atoms numbered as in the SMILES, hydrogens last, ±0.1 kcal/mol)

## S[C@H]1CC[C@H](c2ccncc2)CC1

conformer: shape | ΔE (kcal/mol)
1: H14-S1-C2-C3 -63°; C4-C5-C6-C7 -62°; S1 on C2 equatorial; C6 on C5 equatorial | 0.00
2: H14-S1-C2-C3 58°; C4-C5-C6-C7 118°; S1 on C2 equatorial; C6 on C5 equatorial | 0.17
3: H14-S1-C2-C3 62°; C4-C5-C6-C7 -176°; S1 on C2 axial; C6 on C5 axial | 3.19
4: H14-S1-C2-C3 59°; C4-C5-C6-C7 51°; S1 on C2 axial; C6 on C5 axial | 3.20
5: H14-S1-C2-C3 -64°; C4-C5-C6-C7 116°; S1 on C2 axial; C6 on C5 axial | 5.06

## CC(=O)[C@@H]1CO[C@H]2CCC[C@@H]2C1

1: C1-C2-C4-C5 -88°; C2 on C4 equatorial; C8 on C7 equatorial; C10 on C11 equatorial | 0.00
2: C1-C2-C4-C5 -164°; C2 on C4 equatorial; C8 on C7 equatorial; C10 on C11 equatorial | 0.03
3: C1-C2-C4-C5 84°; C2 on C4 equatorial; C8 on C7 equatorial; C10 on C11 equatorial | 1.13

## O/N=C(\S)c1nn[nH]n1

1: H10-O1-N2-C3 -180°; N2-C3-S4-H11 180°; N2-C3-C5-N6 -179° | 0.00
2: H10-O1-N2-C3 180°; N2-C3-S4-H11 0°; N2-C3-C5-N6 180° | 0.77
3: H10-O1-N2-C3 180°; N2-C3-S4-H11 -180°; N2-C3-C5-N6 1° | 0.85
4: H10-O1-N2-C3 -180°; N2-C3-S4-H11 0°; N2-C3-C5-N6 2° | 0.95
5: H10-O1-N2-C3 16°; N2-C3-S4-H11 -161°; N2-C3-C5-N6 172° | 5.66

## C=C/C=C(\OC(C)=O)C(=O)SC

1: C1-C2-C3-C4 179°; C3-C4-O5-C6 -97°; C4-O5-C6-C7 -174°; C3-C4-C9-O10 6°; C4-C9-S11-C12 -178° | 0.00
2: C1-C2-C3-C4 -179°; C3-C4-O5-C6 -125°; C4-O5-C6-C7 -168°; C3-C4-C9-O10 -161°; C4-C9-S11-C12 -177° | 0.15
3: C1-C2-C3-C4 -25°; C3-C4-O5-C6 -92°; C4-O5-C6-C7 -178°; C3-C4-C9-O10 3°; C4-C9-S11-C12 -178° | 3.00
4: C1-C2-C3-C4 177°; C3-C4-O5-C6 -91°; C4-O5-C6-C7 0°; C3-C4-C9-O10 5°; C4-C9-S11-C12 -178° | 3.42